Calculated forces (±0.009 eV/Å), one bond to hydrogen stretched or pressed. Atoms in the order of the SMILES, hydrogens last

| molecule | bond | relaxed length (Å) | length (Å) | force on H, away from its neighbour (eV/Å) | energy above the relaxed shape (eV) |
| --- | --- | --- | --- | --- | --- |
| C=CCc1ccc([C@@H]2CO2)[nH]1 | C3–H15 | 1.090 | 0.960 | 6.302 | 0.361 |
| COCC(=O)OOC | C3–H12 | 1.097 | 0.966 | 6.116 | 0.351 |